Enthalpies of homolysis (computed, gas phase, 298.15 K, from a machine-learned potential, ±0.5 kcal/mol)

**CS(=O)(=O)c1cccnn1**

bond,radicals formed,enthalpy of homolysis (kcal/mol)
C-S,[CH3] + O=[S](=O)c1cccnn1,74.2
C-S,C[S](=O)=O + [c]1cccnn1,76.2
C-H,[CH2]S(=O)(=O)c1cccnn1 + [H],104.7
C-H,CS(=O)(=O)c1cc[c]nn1 + [H],109.6
C-H,CS(=O)(=O)c1c[c]cnn1 + [H],112.1
C-H,CS(=O)(=O)c1[c]ccnn1 + [H],114.0

**NCC=CP**

bond,radicals formed,enthalpy of homolysis (kcal/mol)
C-N,[NH2] + [CH2]C=CP,69.6
P-H,NCC=C[PH] + [H],75.8
C-H,N[CH]C=CP + [H],76.0
C-P,[CH]=CCN + [PH2],81.8
C-C,[CH2]N + [CH]=CP,91.9
N-H,[NH]CC=CP + [H],100.2
C-H,NCC=[C]P + [H],103.0
C-H,NC[C]=CP + [H],107.1

**NCC(O)Cl**

bond,radicals formed,enthalpy of homolysis (kcal/mol)
C-Cl,NC[CH]O + [Cl],84.5
C-C,[CH2]N + O[CH]Cl,84.7
C-N,[NH2] + [CH2]C(O)Cl,89.7
C-H,N[CH]C(O)Cl + [H],94.0
C-H,NC[C](O)Cl + [H],96.9
C-O,NC[CH]Cl + [OH],99.6
N-H,[NH]CC(O)Cl + [H],102.5
O-H,NCC([O])Cl + [H],106.0

**C#CCCCOC(C)=O**

bond,radicals formed,enthalpy of homolysis (kcal/mol)
C-C,C#C[CH2] + [CH2]COC(C)=O,80.0
C-O,C#CCC[CH2] + CC([O])=O,89.6
C-H,C#C[CH]CCOC(C)=O + [H],89.8
C-C,C#CC[CH2] + [CH2]OC(C)=O,90.7
C-C,C#CCCCO[C]=O + [CH3],94.0
C-H,C#CCCCOC([CH2])=O + [H],98.5
C-H,C#CCC[CH]OC(C)=O + [H],98.5
C-O,C#CCCC[O] + C[C]=O,99.8
C-H,C#CC[CH]COC(C)=O + [H],100.9
C-C,[C]#C + [CH2]CCOC(C)=O,125.7
C-H,[C]#CCCCOC(C)=O + [H],133.3

**NCC1C=CC=CC=C1**

bond,radicals formed,enthalpy of homolysis (kcal/mol)
C-C,[CH2]N + [CH]1C=CC=CC=C1,56.7
C-H,NC[C]1C=CC=CC=C1 + [H],73.9
C-N,[NH2] + [CH2]C1C=CC=CC=C1,86.3
C-H,N[CH]C1C=CC=CC=C1 + [H],92.3
N-H,[NH]CC1C=CC=CC=C1 + [H],100.7
C-H,NCC1C=[C]C=CC=C1 + [H],107.1
C-H,NCC1C=C[C]=CC=C1 + [H],108.2
C-H,NCC1[C]=CC=CC=C1 + [H],109.0

**N#CCC(=O)OCCc1ccccc1**

bond,radicals formed,enthalpy of homolysis (kcal/mol)
C-C,[CH2]OC(=O)CC#N + [CH2]c1ccccc1,79.8
C-C,[CH2]C#N + O=[C]OCCc1ccccc1,83.7
C-H,N#CCC(=O)OC[CH]c1ccccc1 + [H],90.7
C-H,N#C[CH]C(=O)OCCc1ccccc1 + [H],91.4
C-O,N#CCC([O])=O + [CH2]Cc1ccccc1,93.8
C-H,N#CCC(=O)O[CH]Cc1ccccc1 + [H],99.1
C-O,N#CC[C]=O + [O]CCc1ccccc1,102.2
C-C,[CH2]COC(=O)CC#N + [c]1ccccc1,104.9
C-H,N#CCC(=O)OCCc1cc[c]cc1 + [H],112.9
C-H,N#CCC(=O)OCCc1c[c]ccc1 + [H],113.1
C-H,N#CCC(=O)OCCc1[c]cccc1 + [H],113.6
C-C,[C]#N + [CH2]C(=O)OCCc1ccccc1,113.9